## Proton affinities, computed (isolated molecules, 298.15 K, from a machine-learned potential, ±0.02 eV)

### CC(C)CC(=O)Nc1cccc(C(=O)O)c1

ion formed,atom,proton affinity (eV)
CC(C)CC(=[OH+])Nc1cccc(C(=O)O)c1,O,9.229
CC(C)CC(=O)Nc1cccc(C(O)=[OH+])c1,O,8.804

### CCN(C)C(=O)COC

ion formed,atom,proton affinity (eV)
CCN(C)C(=[OH+])COC,O,9.774